## Calculated vibrations of C[C@@H](c1ccnc2[nH]cc(NO)c12)[C@@H]1CC[C@H]1F, C13H16FN3O (isolated molecules, harmonic)

Frequencies (harmonic, cm-1): 33, 42, 67, 107, 124, 152, 165, 185, 206, 223, 240, 258, 285, 288, 330, 387, 411, 468, 480, 512, 530, 540, 554, 580, 594, 603, 657, 688, 713, 753, 796, 802, 814, 827, 848, 851, 868, 928, 943, 969, 971, 987, 1018, 1032, 1047, 1079, 1085, 1100, 1107, 1117, 1144, 1155, 1180, 1219, 1251, 1257, 1261, 1264, 1280, 1294, 1319, 1341, 1345, 1348, 1364, 1389, 1402, 1409, 1417, 1438, 1462, 1488, 1493, 1502, 1510, 1513, 1545, 1572, 1623, 1640, 3037, 3048, 3070, 3079, 3082, 3092, 3110, 3120, 3139, 3151, 3174, 3203, 3261, 3516, 3680, 3769
Zero-point energy: 7.645 eV
Entropy at 298.15 K (vibrations below 60 cm^-1 counted as 60): 524.9 J/(mol K)
Rotational constants (GHz): 0.544, 0.405, 0.291